Computed bond strengths (isolated molecules, 298.15 K, from a machine-learned potential, ±0.02 eV):

CC(C)c1coc(F)n1

bond	radicals formed	bond dissociation enthalpy (eV)
C-C	[CH3] + C[CH]c1coc(F)n1	3.359
C-C	C[CH]C + Fc1n[c]co1	4.798
C-F	CC(C)c1co[c]n1 + [F]	5.685
C-H	[CH2]C(C)c1coc(F)n1 + [H]	4.426
C-H	C[C](C)c1coc(F)n1 + [H]	3.723
C-H	CC(C)c1[c]oc(F)n1 + [H]	5.303

O=C1CC(Cl)CN1

bond	radicals formed	bond dissociation enthalpy (eV)
C-Cl	O=C1C[CH]CN1 + [Cl]	3.552
C-H	O=C1[CH]C(Cl)CN1 + [H]	4.168
C-H	O=C1C[C](Cl)CN1 + [H]	4.159
C-H	O=C1CC(Cl)[CH]N1 + [H]	3.927
N-H	O=C1CC(Cl)C[N]1 + [H]	4.694

NNC1CCCCC1

bond	radicals formed	bond dissociation enthalpy (eV)
N-N	[NH2] + [NH]C1CCCCC1	2.817
C-N	[NH]N + [CH]1CCCCC1	2.948
N-H	[NH]NC1CCCCC1 + [H]	3.529
N-H	N[N]C1CCCCC1 + [H]	3.461
C-H	NN[C]1CCCCC1 + [H]	3.983
C-H	NNC1[CH]CCCC1 + [H]	4.332
C-H	NNC1C[CH]CCC1 + [H]	4.291
C-H	NNC1CC[CH]CC1 + [H]	4.302